Computed geometry (isolated molecules, Å, at the energy minimum):

26
C8H15NO2
C -1.156 2.360 -1.097
H -0.251 1.583 0.674
H 2.563 0.304 0.727
H 1.689 -1.332 -0.871
H -2.169 -1.656 0.978
H -2.512 1.456 -2.093
H -0.332 3.029 -1.342
H 2.779 -1.320 2.556
C -0.181 -1.723 0.078
H 2.943 -2.069 1.127
H -0.946 -0.696 1.819
H 1.132 0.138 1.730
C 1.775 -0.397 1.029
H 1.334 1.134 -1.156
C -0.630 1.190 -0.277
N 2.280 -1.582 1.717
H 0.159 -2.579 0.658
H -1.885 2.921 -0.506
C 0.992 -0.790 -0.221
O -2.889 0.391 -0.282
C -1.739 0.216 0.073
C -1.307 -1.008 0.835
C 0.507 0.440 -0.989
O -1.720 1.949 -2.327
H 0.144 0.138 -1.973
H -0.579 -2.098 -0.867
SMILES: NC[C@H]1CCC(=O)[C@H](CO)C1